**Dissociation curves (computed, isolated molecules, molecules kept rigid in the shapes that they have in contact, zero with the same shapes far apart, machine-learned potential, ±0.4 kJ/mol)**

**C=C(C)[C@@H]1CS1 and Clc1ccccc1 (chlorobenzene), S···C**

distance (Å): energy (kJ/mol)
3.33: -10
3.53: -18
3.73: -20
3.93: -19
4.13: -17
4.43: -13
4.73: -10
5.23: -6
5.73: -4
6.73: -2
7.73: -1
9.73: 0

**CC(C)CF and CN(C)C (trimethylamine), C···N**

3.03: -8
3.23: -15
3.43: -16
3.63: -15
3.83: -14
4.13: -11
4.43: -8
4.93: -5
5.43: -3
6.43: -1
7.43: -1
9.43: 0

**CC[C@@H](C)O and COC (dimethyl ether), H···O**

1.47: -7
1.67: -24
1.87: -27
2.07: -26
2.27: -22
2.57: -16
2.87: -12
3.37: -7
3.87: -4
4.87: -2
5.87: -1
7.87: 0

**C=CCC1=CC1 and CCl (chloromethane), C···Cl**

3.39: -9
3.59: -14
3.79: -15
3.99: -14
4.19: -12
4.49: -10
4.79: -8
5.29: -5
5.79: -3
6.79: -1
7.79: -1
9.79: 0

**C=C[C@@H](O)CC and CC=O (acetaldehyde), H···O**

1.52: -10
1.72: -25
1.92: -28
2.12: -27
2.32: -23
2.62: -18
2.92: -13
3.42: -8
3.92: -5
4.92: -2
5.92: -1
7.92: 0

**CS/C=C/CS and CF (fluoromethane), S···C**

3.35: -13
3.55: -17
3.75: -18
3.95: -18
4.15: -17
4.45: -14
4.75: -12
5.25: -9
5.75: -7
6.75: -3
7.75: -2
9.75: 0